Relaxed molecules: calculated positions (Å); atoms in the order of the SMILES, hydrogens last

## OB(O)[C@H]1C[C@@H]1c1ccc(C(F)(F)F)cc1

Angles: O1–B2–O3 118°, O1–B2–C4 124°, O3–B2–C4 118°, B2–C4–C5 119°, B2–C4–C6 118°, C5–C4–C6 58°, C4–C5–C6 61°, C4–C6–C5 61°, C4–C6–C7 119°, C5–C6–C7 121°, C6–C7–C8 121°, C6–C7–C16 120°, C8–C7–C16 119°, C7–C8–C9 121°, C8–C9–C10 120°, C9–C10–C11 120°, C9–C10–C15 120°, C11–C10–C15 120°, C10–C11–F12 112°, C10–C11–F13 112°, C10–C11–F14 112°, F12–C11–F13 107°, F12–C11–F14 107°, F13–C11–F14 107°, C10–C15–C16 120°, C7–C16–C15 121°

atom	x (Å)	y (Å)	z (Å)
O1	3.243	3.247	0.534
B2	1.883	3.125	0.440
O3	1.188	4.176	-0.081
C4	1.091	1.869	0.886
C5	-0.306	2.052	1.464
C6	-0.156	1.481	0.102
C7	-0.435	0.039	-0.150
C8	-1.584	-0.569	0.353
C9	-1.849	-1.909	0.101
C10	-0.960	-2.654	-0.664
C11	-1.263	-4.088	-0.976
F12	-0.150	-4.814	-1.132
F13	-1.986	-4.670	-0.012
F14	-1.967	-4.211	-2.113
C15	0.189	-2.063	-1.179
C16	0.445	-0.724	-0.920
H17	3.667	2.478	0.914
H18	1.765	4.900	-0.329
H19	1.633	1.024	1.293
H20	-0.671	3.063	1.554
H21	-0.588	1.378	2.260
H22	-0.398	2.145	-0.718
H23	-2.272	0.013	0.950
H24	-2.739	-2.374	0.500
H25	0.879	-2.648	-1.768
H26	1.343	-0.264	-1.309

## CO[C@H]1C[C@H]1c1ccccc1

Angles: C1–O2–C3 111°, O2–C3–C4 117°, O2–C3–C5 119°, C4–C3–C5 61°, C3–C4–C5 61°, C3–C5–C4 58°, C3–C5–C6 122°, C4–C5–C6 122°, C5–C6–C7 123°, C5–C6–C11 118°, C7–C6–C11 118°, C6–C7–C8 121°, C7–C8–C9 121°, C8–C9–C10 119°, C9–C10–C11 120°, C6–C11–C10 121°

atom	x (Å)	y (Å)	z (Å)
C1	-0.267	1.606	-2.031
O2	-0.451	2.120	-0.724
C3	0.723	2.063	0.009
C4	0.580	1.961	1.481
C5	1.104	0.767	0.708
C6	0.311	-0.473	0.534
C7	-1.083	-0.508	0.610
C8	-1.774	-1.698	0.410
C9	-1.087	-2.876	0.136
C10	0.300	-2.855	0.063
C11	0.989	-1.664	0.259
H12	0.034	0.557	-1.999
H13	-1.218	1.697	-2.546
H14	0.492	2.181	-2.569
H15	1.537	2.653	-0.401
H16	-0.431	1.890	1.853
H17	1.271	2.502	2.110
H18	2.169	0.597	0.784
H19	-1.637	0.398	0.811
H20	-2.853	-1.703	0.468
H21	-1.628	-3.800	-0.017
H22	0.849	-3.763	-0.146
H23	2.070	-1.654	0.200

## C=C/C=C/CCC(=O)O

Angles: C1–C2–C3 124°, C2–C3–C4 124°, C3–C4–C5 124°, C4–C5–C6 113°, C5–C6–C7 113°, C6–C7–O8 126°, C6–C7–O9 112°, O8–C7–O9 122°

C3=C4 E: C2 and C5 on opposite sides

atom	x (Å)	y (Å)	z (Å)
C1	-1.047	0.242	-3.747
C2	-1.198	0.201	-2.418
C3	-0.153	0.563	-1.476
C4	-0.304	0.518	-0.146
C5	0.772	0.874	0.831
C6	1.226	-0.321	1.662
C7	0.163	-0.815	2.603
O8	-0.878	-0.264	2.847
O9	0.518	-1.980	3.185
H10	-0.113	0.557	-4.193
H11	-1.849	-0.036	-4.414
H12	-2.144	-0.118	-1.995
H13	0.794	0.890	-1.896
H14	-1.253	0.195	0.270
H15	0.412	1.651	1.508
H16	1.632	1.275	0.293
H17	1.531	-1.153	1.027
H18	2.093	-0.064	2.276
H19	-0.204	-2.215	3.781

## CC(C)(C)/C=C/C(=O)COC(F)(F)F

Angles: C1–C2–C3 109°, C1–C2–C4 110°, C1–C2–C5 108°, C3–C2–C4 110°, C3–C2–C5 108°, C4–C2–C5 113°, C2–C5–C6 127°, C5–C6–C7 120°, C6–C7–O8 124°, C6–C7–C9 119°, O8–C7–C9 117°, C7–C9–O10 110°, C9–O10–C11 115°, O10–C11–F12 108°, O10–C11–F13 112°, O10–C11–F14 112°, F12–C11–F13 108°, F12–C11–F14 108°, F13–C11–F14 107°

C5=C6 E: C2 and C7 on opposite sides

atom	x (Å)	y (Å)	z (Å)
C1	-0.582	-3.124	0.248
C2	-0.412	-1.915	-0.678
C3	-1.271	-2.121	-1.931
C4	1.052	-1.775	-1.078
C5	-0.930	-0.707	0.044
C6	-0.250	0.409	0.331
C7	-0.917	1.508	1.058
O8	-2.060	1.459	1.465
C9	-0.132	2.772	1.362
O10	1.059	2.818	0.567
C11	1.861	3.861	0.812
F12	2.905	3.777	0.010
F13	1.255	5.034	0.598
F14	2.301	3.882	2.075
H15	-1.626	-3.249	0.537
H16	0.012	-3.010	1.154
H17	-0.260	-4.034	-0.262
H18	-2.324	-2.224	-1.669
H19	-0.958	-3.028	-2.450
H20	-1.168	-1.279	-2.615
H21	1.379	-2.675	-1.599
H22	1.197	-0.927	-1.749
H23	1.691	-1.638	-0.206
H24	-1.969	-0.751	0.359
H25	0.782	0.543	0.047
H26	-0.764	3.631	1.150
H27	0.127	2.765	2.421